Reaction energies, computed (isolated molecules, 298.15 K, ±3 kJ/mol):

reaction	type	heat of reaction (kJ/mol)	Gibbs energy of reaction (kJ/mol)
CC(C)(C)c1ccc(C=[N+]=[N-])cc1 + ClCl = CC(C)(CCl)c1ccc(C=[N+]=[N-])cc1 + Cl	chlorination of a saturated carbon	-119.8	-116.8
CC(C)(C)c1ccc(C=[N+]=[N-])cc1 + O = CC(C)(C)c1ccc(CO)cc1 + N#N	exchange of diazo nitrogen for water	-217.5	-215.9
CC(C)(C)c1ccc(C=[N+]=[N-])cc1 + ClCl = CC(C)(C)c1ccc(C=[N+]=[N-])c(Cl)c1 + Cl	chlorination of the aromatic ring	-125.4	-122.4
CC(C)(C)c1ccc(C=[N+]=[N-])cc1 + O[N+](=O)[O-] = CC(C)(C)c1ccc(C=[N+]=[N-])c([N+](=O)[O-])c1 + O	nitration of the aromatic ring with nitric acid	-122.7	-115.1
CC(C)(C)c1ccc(CC#N)cc1 + O[N+](=O)[O-] = CC(C)(C)c1ccc(CC#N)cc1[N+](=O)[O-] + O	nitration of the aromatic ring with nitric acid	-96.5	-89.8
CC(C)(C)c1ccc(CC#N)cc1 + O = CC(C)(C)c1ccc(CC(N)=O)cc1	addition of water to the C≡N bond	-77.7	-30.9
CC(C)(C)c1ccc(CC#N)cc1 + ClCl = CC(C)(C)c1ccc(CC#N)cc1Cl + Cl	chlorination of the aromatic ring	-105.1	-101.2
CC(C)(C)c1ccc(CC#N)cc1 + C = CC#N + Cc1ccc(C(C)(C)C)cc1	exchange of groups with methane	3.4	-4.5
CC(C)(C)c1ccc(CF)cc1 + ClCl = CC(C)(C)c1ccc(CF)cc1Cl + Cl	chlorination of the aromatic ring	-108.7	-104.9
CC(C)(C)c1ccc(CF)cc1 + ClCl = CC(C)(C)c1ccc(CF)c(Cl)c1 + Cl	chlorination of the aromatic ring	-127.6	-123.9
CC(C)(C)c1ccc(CF)cc1 + O[N+](=O)[O-] = CC(C)(C)c1ccc(CF)cc1[N+](=O)[O-] + O	nitration of the aromatic ring with nitric acid	-98.7	-92.1
CC(C)(C)c1ccc(CF)cc1 + O[N+](=O)[O-] = CC(C)(C)c1ccc(CF)c([N+](=O)[O-])c1 + O	nitration of the aromatic ring with nitric acid	-126.8	-117.1